Conformers, computed (gas phase, atoms numbered as in the SMILES, hydrogens last, from a machine-learned potential, ±0.4 kJ/mol)

O=C(O)/N=C\C=C\C(F)(F)F:

| conformer | shape | energy above the lowest (kJ/mol) |
| --- | --- | --- |
| 1 | O1-C2-O3-H12 1°; O1-C2-N4-C5 76°; N4-C5-C6-C7 178°; C6-C7-C8-F9 122° | 0.00 |
| 2 | O1-C2-O3-H12 173°; O1-C2-N4-C5 50°; N4-C5-C6-C7 -180°; C6-C7-C8-F9 -119° | 7.21 |
| 3 | O1-C2-O3-H12 0°; O1-C2-N4-C5 90°; N4-C5-C6-C7 -42°; C6-C7-C8-F9 120° | 9.67 |
| 4 | O1-C2-O3-H12 -2°; O1-C2-N4-C5 -81°; N4-C5-C6-C7 -43°; C6-C7-C8-F9 -124° | 12.88 |
| 5 | O1-C2-O3-H12 -171°; O1-C2-N4-C5 -69°; N4-C5-C6-C7 -36°; C6-C7-C8-F9 -2° | 23.95 |

O=C(O)/N=C/C=C/Cl:

| conformer | shape | energy above the lowest (kJ/mol) |
| --- | --- | --- |
| 1 | O1-C2-O3-H9 -180°; O1-C2-N4-C5 1°; N4-C5-C6-C7 -180° | 0.00 |
| 2 | O1-C2-O3-H9 0°; O1-C2-N4-C5 1°; N4-C5-C6-C7 180° | 0.06 |
| 3 | O1-C2-O3-H9 0°; O1-C2-N4-C5 0°; N4-C5-C6-C7 0° | 8.03 |
| 4 | O1-C2-O3-H9 180°; O1-C2-N4-C5 0°; N4-C5-C6-C7 0° | 9.72 |

O=C(O)/N=C/C=C\Cl:

| conformer | shape | energy above the lowest (kJ/mol) |
| --- | --- | --- |
| 1 | O1-C2-O3-H9 0°; O1-C2-N4-C5 1°; N4-C5-C6-C7 -180° | 0.00 |
| 2 | O1-C2-O3-H9 -180°; O1-C2-N4-C5 -1°; N4-C5-C6-C7 180° | 0.35 |
| 3 | O1-C2-O3-H9 1°; O1-C2-N4-C5 -36°; N4-C5-C6-C7 -1° | 16.71 |
| 4 | O1-C2-O3-H9 -180°; O1-C2-N4-C5 1°; N4-C5-C6-C7 3° | 16.71 |